Calculated enthalpies of isomers of C5H6ClNO2 (gas phase, 298.15 K, from a machine-learned potential, ±0.8 kJ/mol)

isomer: relative enthalpy (kJ/mol)
O=[N+]([O-])/C(=C/Cl)C1CC1: 0.0
O=[N+]([O-])/C(=C\Cl)C1CC1: 11.2